Calculated positions (Å) and forces (kJ/mol/Å, ±0.9), distorted molecules. Atoms in the order of the SMILES, hydrogens last

C[S@@](=O)[C@H]1CC[C@H]1S

Energy above the relaxed shape: 99.3 kJ/mol

atom x y z Fx Fy Fz
C1 1.871 1.118 1.380 -265.6 -303.5 13.0
S2 0.128 1.412 0.872 94.6 32.2 -364.0
O3 0.201 2.037 -0.573 -26.0 -80.3 266.1
C4 -0.363 -0.349 0.583 13.1 157.9 319.5
C5 -1.808 -0.393 0.150 -357.1 -3.9 61.3
C6 -1.383 -0.722 -1.273 171.3 150.8 -41.5
C7 0.056 -1.043 -0.627 -50.0 -251.4 -320.8
S8 1.583 -0.738 -1.572 -31.4 -74.0 38.1
H9 1.746 0.668 2.358 34.9 -0.2 27.8
H10 2.392 0.459 0.715 -0.4 -32.7 -41.2
H11 2.309 2.012 1.415 159.1 343.8 30.1
H12 -0.099 -0.773 1.567 -17.5 -19.5 -32.8
H13 -2.379 -1.292 0.589 82.9 144.8 -26.4
H14 -2.487 0.581 0.246 146.9 -197.0 6.5
H15 -1.909 -1.385 -1.956 13.3 -37.0 47.3
H16 -1.242 0.231 -1.782 -11.7 2.9 -21.6
H17 -0.003 -2.161 -0.527 52.8 89.2 48.4
H18 1.361 0.552 -1.688 -9.5 78.1 -9.9

N#Cc1ccc([C@@H]2C[C@@H]2B(O)O)cc1

Energy above the relaxed shape: 215.7 kJ/mol

atom x y z Fx Fy Fz
N1 1.245 1.560 -5.007 -0.3 -0.3 0.8
C2 0.815 1.277 -3.970 -0.2 0.1 -1.5
C3 0.281 0.927 -2.686 -0.2 0.3 -0.8
C4 0.273 1.866 -1.657 5.6 1.5 3.0
C5 -0.245 1.521 -0.413 5.4 -0.9 -13.2
C6 -0.752 0.242 -0.178 -40.9 77.7 -39.1
C7 -1.314 -0.147 1.146 -41.9 180.6 -244.7
C8 -0.816 0.450 2.414 58.2 316.2 10.2
C9 -0.340 -0.803 1.949 -588.6 -741.6 565.7
B10 0.951 -1.463 1.867 311.1 -8.0 -98.7
O11 1.371 -2.593 2.502 -51.1 18.2 4.4
O12 1.857 -0.799 1.089 110.7 -21.0 -36.8
C13 -0.740 -0.687 -1.224 -1.9 -1.0 9.5
C14 -0.233 -0.355 -2.468 4.3 1.6 0.3
H15 0.665 2.858 -1.832 -0.5 -1.6 -0.8
H16 -0.265 2.255 0.379 -2.0 1.6 0.7
H17 -2.372 -0.378 1.116 23.5 -55.2 15.2
H18 -1.529 0.672 3.191 19.6 -51.3 22.6
H19 0.020 1.134 2.359 -39.4 84.8 -11.5
H20 -1.126 -1.715 2.676 230.9 198.9 -183.8
H21 2.289 -2.787 2.302 -3.4 7.8 -4.8
H22 1.492 -0.063 0.595 4.2 -6.4 4.6
H23 -1.123 -1.684 -1.049 -2.3 -1.3 -0.8
H24 -0.219 -1.079 -3.269 -0.9 -0.6 -0.3

C/N=C/C=C/CF

Energy above the relaxed shape: 794.1 kJ/mol

atom x y z Fx Fy Fz
C1 -0.956 0.348 2.965 -449.7 386.2 -475.1
N2 0.071 0.328 1.762 1183.9 298.2 3279.1
C3 -0.431 0.271 0.867 -1298.1 -637.2 -3275.8
C4 0.562 0.024 -0.353 -978.3 -115.3 -162.2
C5 0.204 -0.358 -1.571 776.6 225.3 -21.9
C6 1.231 -0.299 -2.861 -313.2 -513.3 244.8
F7 2.500 -0.212 -2.431 129.0 233.3 3.5
H8 -2.231 0.227 2.507 339.7 -66.6 57.8
H9 -1.317 1.394 3.198 175.6 -63.6 20.4
H10 -0.980 -0.225 3.785 114.7 -225.5 261.8
H11 -1.406 -0.264 0.497 29.9 172.5 113.3
H12 1.426 0.271 -0.216 936.2 264.5 183.4
H13 -0.674 -0.582 -1.831 -681.7 -167.3 -186.2
H14 0.677 0.342 -3.586 167.5 7.2 16.8
H15 1.324 -1.437 -3.149 -132.2 201.6 -59.9

C#CC[C@@H]1CC[C@@H](C(C)=O)C1=O

Energy above the relaxed shape: 322.6 kJ/mol

atom x y z Fx Fy Fz
C1 -1.359 -3.089 1.357 -298.8 578.2 -176.4
C2 -1.942 -2.047 1.035 148.9 -92.8 129.3
C3 -2.465 -0.657 0.686 310.6 -168.9 330.5
C4 -1.375 0.111 0.007 -652.3 -12.5 -592.5
C5 -0.967 -0.461 -1.438 55.0 -193.6 214.6
C6 0.351 0.227 -1.646 84.9 96.1 -509.3
C7 0.933 0.432 -0.285 111.2 -337.5 48.7
C8 1.795 1.606 -0.123 169.5 244.8 -474.1
C9 2.746 1.655 0.984 464.9 -73.2 -332.6
O10 1.854 2.397 -1.133 -5.3 -166.6 350.7
C11 -0.250 0.456 0.696 444.3 54.8 421.3
O12 -0.131 0.660 1.924 -37.3 -22.3 -250.0
H13 -0.987 -3.965 1.589 156.9 -362.6 95.0
H14 -3.318 -0.960 0.250 -286.3 28.6 -256.0
H15 -2.739 -0.091 1.576 2.7 -39.6 31.3
H16 -1.934 1.027 -0.378 91.9 -21.3 82.6
H17 -0.745 -1.565 -1.239 -28.0 114.6 -34.2
H18 -1.706 -0.460 -2.246 5.9 54.4 44.8
H19 0.949 -0.373 -2.476 -46.4 58.9 223.9
H20 0.350 1.188 -2.327 -69.8 -116.3 195.5
H21 1.559 -0.656 -0.115 -144.1 291.7 32.6
H22 3.458 2.478 1.020 -84.3 58.8 -1.9
H23 2.334 1.408 1.838 -201.3 -85.1 431.8
H24 3.571 0.803 0.827 -193.2 111.7 -5.5

O=C(O)[C@@H](CCl)c1ccccc1

Energy above the relaxed shape: 135.9 kJ/mol

atom x y z Fx Fy Fz
O1 2.487 1.165 -1.005 -213.9 -98.1 280.8
C2 2.091 0.535 0.030 269.2 255.4 -480.2
O3 2.858 -0.401 0.451 176.2 -247.0 131.7
C4 0.846 0.687 0.794 123.5 77.8 44.5
C5 0.462 2.160 0.766 -106.9 -164.4 652.2
Cl6 1.668 3.216 1.796 -117.0 -111.6 -101.8
C7 -0.140 -0.179 0.162 -341.3 -124.3 -235.9
C8 -0.925 -1.082 0.892 113.2 2.3 97.8
C9 -1.943 -1.866 0.313 75.4 -88.6 414.5
C10 -2.194 -1.707 -0.971 -259.9 -93.6 -291.3
C11 -1.508 -0.801 -1.782 -63.8 -30.7 -109.3
C12 -0.510 -0.048 -1.269 159.3 46.6 295.1
H13 3.654 -0.495 -0.125 -96.8 41.8 36.5
H14 1.053 0.291 1.792 -16.9 44.4 4.9
H15 -0.548 2.177 1.304 138.2 64.7 -87.3
H16 0.468 2.526 -0.142 -3.2 191.0 -425.9
H17 -0.675 -1.260 1.960 -22.8 29.6 -74.0
H18 -2.458 -2.621 1.017 63.9 130.2 -149.5
H19 -3.059 -2.286 -1.381 97.5 53.3 2.8
H20 -1.795 -0.719 -2.840 20.7 2.6 55.8
H21 0.076 0.664 -1.810 5.3 18.8 -61.5

CN(C)/C=C\C(=O)OCCO

Energy above the relaxed shape: 391.2 kJ/mol

atom x y z Fx Fy Fz
C1 -0.617 -1.394 3.406 112.7 -161.5 406.9
N2 -0.114 -0.728 2.283 120.6 -342.7 -106.9
C3 0.650 -1.463 1.310 356.2 -149.6 152.2
C4 -0.428 0.469 2.005 -251.2 606.7 -234.0
C5 -0.468 1.211 0.734 38.2 -0.9 415.5
C6 -0.347 0.737 -0.652 -28.1 18.7 576.9
O7 -0.502 -0.413 -0.911 -56.6 -238.7 -200.6
O8 -0.084 1.731 -1.387 15.7 226.6 -387.2
C9 -0.300 1.525 -2.804 -2.0 -453.2 2.6
C10 0.964 0.872 -3.451 -1019.2 -566.6 16.3
O11 0.980 -0.767 -3.246 -214.1 206.8 126.7
H12 -1.343 -2.233 3.277 9.0 100.9 -53.9
H13 -1.000 -0.645 4.189 33.7 -108.5 -130.4
H14 0.261 -1.983 3.959 -140.4 128.0 -105.4
H15 1.324 -2.329 1.845 -118.6 236.9 -72.0
H16 0.136 -2.062 0.640 -160.6 -62.8 -126.0
H17 1.296 -0.768 0.707 -55.7 -69.6 89.1
H18 -0.841 1.044 2.912 69.8 -63.4 -145.8
H19 -0.535 2.307 1.007 -0.7 -129.7 -96.6
H20 -1.289 0.861 -2.991 228.6 143.7 47.0
H21 -0.407 2.435 -3.229 -56.7 290.9 -97.0
H22 0.993 0.884 -4.432 27.3 71.8 -441.3
H23 1.704 0.984 -2.958 913.6 261.0 543.6
H24 0.291 -0.921 -2.482 178.3 55.1 -179.8

C#CC[C@@H]1CC[C@H](c2ccc(OC)cc2)C1=O

Energy above the relaxed shape: 58.6 kJ/mol

atom x y z Fx Fy Fz
C1 2.035 -0.649 1.599 -5.9 -5.6 3.3
C2 1.224 -1.447 1.998 3.9 4.6 -2.1
C3 0.183 -2.387 2.408 5.0 -2.4 -2.8
C4 -0.926 -2.499 1.360 -26.5 11.6 -35.9
C5 -0.501 -2.896 -0.053 6.6 19.7 -107.5
C6 -1.509 -2.216 -1.083 -308.9 -74.9 920.8
C7 -1.799 -0.862 -0.314 30.8 -24.2 -112.3
C8 -0.801 0.229 -0.668 -10.7 13.5 14.6
C9 0.291 0.026 -1.511 1.4 -0.1 -2.1
C10 1.189 1.047 -1.780 0.4 0.8 0.8
C11 1.016 2.303 -1.203 -2.2 -4.1 0.5
O12 1.953 3.237 -1.519 0.8 4.5 0.2
C13 1.778 4.528 -0.967 1.8 0.3 -4.1
C14 -0.070 2.527 -0.360 0.6 -0.1 -0.1
C15 -0.961 1.490 -0.101 6.2 5.1 -1.6
C16 -1.660 -1.169 1.179 6.3 -38.4 -26.1
O17 -2.068 -0.485 2.084 -1.0 5.0 -9.1
H18 2.743 0.062 1.253 2.4 2.3 -1.1
H19 -0.258 -2.049 3.347 -1.4 -0.3 -2.2
H20 0.624 -3.369 2.586 0.5 -0.5 -0.1
H21 -1.677 -3.201 1.734 -1.1 -0.3 0.7
H22 0.491 -2.492 -0.257 11.5 -7.5 10.9
H23 -0.463 -3.975 -0.190 2.9 -2.1 1.8
H24 -1.235 -2.160 -1.998 177.7 39.4 -574.6
H25 -2.472 -2.803 -0.933 98.1 52.6 -75.5
H26 -2.807 -0.488 -0.498 1.4 0.2 -0.4
H27 0.460 -0.938 -1.970 1.5 2.3 0.2
H28 2.034 0.889 -2.434 0.3 -0.3 -0.5
H29 0.837 4.973 -1.296 0.0 -0.4 0.5
H30 1.804 4.501 0.123 0.0 -0.7 2.4
H31 2.607 5.124 -1.334 -1.1 -0.8 0.4
H32 -0.231 3.489 0.101 -0.4 1.2 0.6
H33 -1.789 1.665 0.573 -0.7 -0.1 0.2

C/C=N/CCO

Energy above the relaxed shape: 419.6 kJ/mol

atom x y z Fx Fy Fz
C1 -1.298 -0.273 2.211 -453.7 752.2 6.7
C2 -0.303 -0.374 1.294 746.1 102.1 -611.7
N3 -0.305 -0.195 -0.112 -440.8 -85.9 946.5
C4 0.834 -0.469 -0.701 486.2 368.6 -501.8
C5 0.911 0.792 -1.769 -64.4 -1005.2 -627.2
O6 -0.219 0.839 -2.598 -365.6 -73.7 179.3
H7 -2.222 -0.074 1.691 -64.4 -41.0 -11.4
H8 -1.401 0.514 3.086 128.1 -72.4 -182.7
H9 -1.335 -1.056 2.729 -62.9 -657.7 384.8
H10 0.819 -0.541 1.774 -252.6 6.9 -130.4
H11 0.814 -1.280 -1.330 -46.0 -210.8 -138.0
H12 1.885 -0.383 -0.414 -21.5 -29.9 194.6
H13 1.670 0.670 -2.589 18.9 -16.5 135.3
H14 1.032 1.581 -1.343 140.3 881.9 531.8
H15 -1.044 0.600 -1.986 252.6 81.4 -175.7